Calculated positions (Å), relaxed molecules. Atoms in the order of the SMILES, hydrogens last

{"atoms": ["C", "Si", "C", "C", "C", "C", "C", "F", "F", "H", "H", "H", "H", "H", "H", "H", "H", "H", "H", "H", "H"],
 "positions": [[-2.38, -0.54, 0.82], [-0.67, 0.06, 0.39], [-0.77, 1.77, -0.35], [0.39, 0.08, 1.92], [0.01, -1.16, -0.87], [1.2, -1.17, -1.48], [2.25, -0.14, -1.26], [3.4, -0.74, -0.83], [2.56, 0.48, -2.43], [-2.86, 0.11, 1.55], [-2.35, -1.55, 1.24], [-3.02, -0.57, -0.07], [-1.36, 1.76, -1.27], [0.21, 2.18, -0.6], [-1.25, 2.46, 0.35], [1.4, 0.44, 1.73], [0.48, -0.92, 2.35], [-0.05, 0.73, 2.68], [-0.65, -1.98, -1.14], [1.48, -1.93, -2.2], [1.98, 0.62, -0.53]]}

Bonds of each atom but hydrogen, with their lengths:
C1: Si2 1.86, H10 1.09, H11 1.09, H12 1.10
Si2: C1 1.86, C3 1.87, C4 1.86, C5 1.88
C3: Si2 1.87, H13 1.09, H14 1.09, H15 1.09
C4: Si2 1.86, H16 1.09, H17 1.09, H18 1.09
C5: Si2 1.88, C6 1.34, H19 1.09
C6: C5 1.34, C7 1.49, H20 1.08
C7: C6 1.49, F8 1.37, F9 1.36, H21 1.09
F8: C7 1.37
F9: C7 1.36

Double bond: C5=C6

C5=C6 Z: Si2 and C7 on the same side

SMILES: C[Si](C)(C)/C=C\C(F)F


{"atoms": ["N", "C", "C", "C", "C", "C", "C", "O", "C", "O", "C", "N", "O", "O", "C", "C", "H", "H", "H", "H", "H", "H", "H", "H"],
 "positions": [[-4.97, -1.51, 1.03], [-3.88, -1.3, 0.69], [-2.54, -1.04, 0.27], [-1.51, -1.9, 0.69], [-0.21, -1.65, 0.28], [0.08, -0.55, -0.54], [1.51, -0.27, -0.95], [2.17, -1.45, -1.3], [2.25, 0.38, 0.22], [3.28, -0.1, 0.62], [1.66, 1.57, 0.96], [0.96, 2.55, 0.08], [1.46, 2.76, -1.01], [-0.04, 3.09, 0.52], [-0.96, 0.29, -0.96], [-2.26, 0.05, -0.55], [-1.73, -2.74, 1.31], [0.59, -2.31, 0.57], [1.51, 0.44, -1.77], [3.01, -1.46, -0.81], [2.47, 2.11, 1.44], [0.94, 1.23, 1.7], [-0.74, 1.12, -1.61], [-3.06, 0.69, -0.87]]}

Bonds of each atom but hydrogen, with their lengths:
N1: C2 1.16
C2: N1 1.16, C3 1.43
C3: C2 1.43, C4 1.41, C16 1.39
C4: C3 1.41, C5 1.39, H17 1.07
C5: C4 1.39, C6 1.40, H18 1.08
C6: C5 1.40, C7 1.51, C15 1.40
C7: C6 1.51, O8 1.40, C9 1.53, H19 1.08
O8: C7 1.40, H20 0.97
C9: C7 1.53, O10 1.20, C11 1.52
O10: C9 1.20
C11: C9 1.52, N12 1.49, H21 1.09, H22 1.09
N12: C11 1.49, O13 1.22, O14 1.22
O13: N12 1.22
O14: N12 1.22
C15: C6 1.40, C16 1.38, H23 1.08
C16: C3 1.39, C15 1.38, H24 1.07

Double bonds: C9=O10, N12=O13
Triple bond: N1#C2
Aromatic bonds: C3:C4, C3:C16, C4:C5, C5:C6, C6:C15, C15:C16

C7 [C@H]: H19, O8, C9 anticlockwise seen from C6

SMILES: N#Cc1ccc([C@H](O)C(=O)C[N+](=O)[O-])cc1